Calculated acidities (gas phase, 298.15 K, from a machine-learned potential, ±0.6 kcal/mol)

**CC(=O)c1cc(F)ccn1**

ion formed,atom,deprotonation enthalpy (kcal/mol)
[CH2-]C(=O)c1cc(F)ccn1,C,358.6

**COc1cc(S(C)(=O)=O)on1**

ion formed,atom,deprotonation enthalpy (kcal/mol)
[CH2-]S(=O)(=O)c1cc(OC)no1,C,353.5

**O=S(=O)(C1CCCCC1)C1CCCCO1**

ion formed,atom,deprotonation enthalpy (kcal/mol)
O=S(=O)([C-]1CCCCC1)C1CCCCO1,C,366.6
O=S(=O)([C-]1CCCCO1)C1CCCCC1,C,371.0

**C#Cc1ccc2ccc(C=C)cc2n1**

ion formed,atom,deprotonation enthalpy (kcal/mol)
[C-]#Cc1ccc2ccc(C=C)cc2n1,C,364.9